Computed reaction enthalpies from bond strengths (isolated molecules, 298.15 K, bond dissociation enthalpies in kJ/mol, ±2 kJ/mol)

CN(C)CC(C=O)CCCl + Br → CN(C)CC(Br)CCCl + C=O
Broken: C-C in CN(C)CC(C=O)CCCl 341, Br-H in Br 365
Formed: C-Br in CN(C)CC(Br)CCCl 292, C-H in C=O 368
ΔH = 706 - 660 = 46 kJ/mol